## Reaction enthalpies from bond strengths (calculated, gas phase, 298.15 K, bond dissociation enthalpies in kcal/mol, from a machine-learned potential, ±0.5 kcal/mol)

CCCSSCCC#N + water, O → N#CCO + CCCSSC: ΔH 17.7 kcal/mol
  broken: C-C in CCCSSCCC#N 77.6, O-H in water, O 118.6
  formed: C-O in N#CCO 83.3, C-H in CCCSSC 95.2

CN(C)CSSCC1CC1 + chloromethane, CCl → trimethylamine, CN(C)C + ClCSSCC1CC1: ΔH 3.1 kcal/mol
  broken: N-C in CN(C)CSSCC1CC1 75.5, C-Cl in chloromethane, CCl 83.6
  formed: N-C in trimethylamine, CN(C)C 78.8, C-Cl in ClCSSCC1CC1 77.2

COC(=O)CSSC + ammonia, N → CON + CSSCC=O: ΔH 62.0 kcal/mol
  broken: O-C in COC(=O)CSSC 99.4, N-H in ammonia, N 107.2
  formed: O-N in CON 55.3, C-H in CSSCC=O 89.3

COC(=O)CSSCCN + hydrogen chloride, Cl → NCCSSCC(=O)OCCl + hydrogen, [H][H]: ΔH 15.4 kcal/mol
  broken: C-H in COC(=O)CSSCCN 99.9, Cl-H in hydrogen chloride, Cl 103.0
  formed: C-Cl in NCCSSCC(=O)OCCl 83.4, H-H in hydrogen, [H][H] 104.1